**Reaction enthalpies from bond strengths (calculated, isolated molecules, 298.15 K, bond dissociation enthalpies in kcal/mol, machine-learned potential, ±0.5 kcal/mol)**

C=CCOC(=O)COC + F (hydrogen fluoride) → COCC(=O)OCF + C=C (ethylene)
Broken: C-C in C=CCOC(=O)COC 99.6, F-H in F (hydrogen fluoride) 136.3
Formed: C-F in COCC(=O)OCF 115.1, C-H in C=C (ethylene) 110.5
ΔH = 235.9 - 225.6 = 10.3 kcal/mol